Proton affinities of CC#CCC(N)(O)SC, computed (gas phase, 298.15 K, ±2 kJ/mol):

ion formed	atom	proton affinity (kJ/mol)
CC#CCC([NH3+])(O)SC	N	918.2